**Proton affinity by substituent (calculated, isolated molecules, 298.15 K, machine-learned potential, ±0.02 eV)**

substituent	molecule	product	proton affinity (eV)
carboxy	C=CCCC(=N)OCC(=O)O	C=CCCC(=[NH2+])OCC(=O)O	9.847
H	C=CCCC(=N)OC	C=CCCC(=[NH2+])OC	9.907
methoxy	C=CCCC(=N)OCOC	C=CCCC(=[NH2+])OCOC	10.112
trimethylsilyl	C=CCCC(=N)OC[Si](C)(C)C	C=CCCC(=[NH2+])OC[Si](C)(C)C	10.119
dimethylamino	C=CCCC(=N)OCN(C)C	C=CCCC(=[NH2+])OCN(C)C	10.172